Geometry, computed (isolated molecules, Å, at the energy minimum)

23
C7H8BrN3O2S2
H 2.343 1.150 -1.485
S 1.971 0.045 2.210
H 1.333 -2.250 2.179
O 0.339 1.110 -1.886
N -0.158 -0.766 0.685
H -1.869 0.621 -2.485
N -1.512 0.982 0.777
C -1.307 -0.270 0.278
H -0.126 -1.893 -2.894
C -1.761 -0.455 -2.410
H -0.341 2.234 2.075
O 1.350 2.869 -0.989
C 1.439 1.761 -1.417
C 1.769 -1.580 2.911
N 0.699 -0.190 -2.328
H -2.390 -0.940 -3.155
Br 0.598 -1.647 4.471
H 2.744 -1.926 3.236
C -0.435 1.300 1.553
H -2.309 1.561 0.581
C -0.343 -0.882 -2.576
C 0.393 0.209 1.478
S -2.429 -1.042 -0.809

Structure: O=CO/N=C\CSc1nc(SCBr)c[nH]1